# Vibrations (calculated, gas phase, harmonic)

## C=C(CO/C=C\C=O)C1CCC1, C10H14O2

Harmonic vibrations (cm^-1): 17, 30, 56, 96, 132, 140, 151, 180, 240, 301, 360, 392, 423, 468, 475, 578, 642, 708, 751, 767, 794, 800, 904, 922, 933, 940, 950, 963, 965, 987, 1022, 1024, 1063, 1085, 1109, 1138, 1173, 1202, 1240, 1247, 1255, 1262, 1273, 1284, 1297, 1309, 1382, 1392, 1407, 1455, 1464, 1484, 1492, 1503, 1518, 1679, 1700, 1733, 2974, 3042, 3044, 3055, 3064, 3074, 3113, 3120, 3124, 3139, 3145, 3154, 3219, 3235
Zero-point energy: 138.3 kcal/mol
Entropy at 298.15 K (vibrations below 60 cm^-1 counted as 60): 468.2 J/(mol K)
Rotational constants (GHz): 1.409, 0.477, 0.406

## COC(=O)c1nnsc1OC(=O)c1cncc(C(C)(C)C)c1, C14H15N3O4S

Harmonic vibrations (cm^-1): 18, 29, 37, 39, 56, 76, 107, 109, 126, 157, 169, 170, 204, 212, 231, 251, 275, 298, 312, 324, 328, 333, 345, 347, 381, 384, 433, 440, 512, 514, 546, 561, 568, 578, 661, 661, 704, 724, 767, 768, 792, 802, 833, 858, 929, 937, 947, 953, 958, 962, 978, 999, 1039, 1048, 1056, 1061, 1090, 1148, 1185, 1205, 1213, 1237, 1246, 1246, 1267, 1284, 1290, 1326, 1331, 1360, 1387, 1403, 1406, 1433, 1459, 1478, 1480, 1489, 1491, 1494, 1497, 1507, 1513, 1515, 1526, 1557, 1620, 1642, 1766, 1799, 3031, 3031, 3035, 3067, 3108, 3109, 3112, 3115, 3115, 3117, 3149, 3170, 3186, 3194, 3213
Zero-point energy: 176.6 kcal/mol
Entropy at 298.15 K (vibrations below 60 cm^-1 counted as 60): 633.3 J/(mol K)
Rotational constants (GHz): 0.389, 0.162, 0.117

## C=C(C)CCS(C)(=O)=O, C6H12O2S

Harmonic vibrations (cm^-1): 43, 68, 111, 118, 183, 201, 230, 249, 308, 371, 401, 431, 476, 510, 531, 687, 750, 782, 790, 869, 907, 960, 976, 988, 1014, 1016, 1071, 1086, 1172, 1183, 1235, 1293, 1316, 1352, 1378, 1407, 1418, 1453, 1461, 1464, 1468, 1488, 1490, 1504, 1709, 3032, 3036, 3060, 3063, 3074, 3093, 3127, 3131, 3152, 3168, 3175, 3237
Zero-point energy: 110.5 kcal/mol
Entropy at 298.15 K (vibrations below 60 cm^-1 counted as 60): 428.3 J/(mol K)
Rotational constants (GHz): 3.067, 0.675, 0.630